Geometry (computed, gas phase, Å, at the energy minimum):

**O=S(=O)(c1ccccc1)[C@H]1C[C@]2(OC(F)(F)F)SCN[C@H]12, C12H12F3NO3S2**

Rotational constants (GHz): 0.563, 0.155, 0.141

33
O=S(=O)(c1ccccc1)[C@H]1C[C@]2(OC(F)(F)F)SCN[C@H]12
C 0.2587 -0.9313 0.1078
C 3.4120 2.4920 -0.4325
C -1.1114 -0.2491 -0.1058
C 1.8221 1.2295 0.8390
H -0.0405 -3.1674 -0.0037
O 0.3822 -0.0866 2.5565
H 3.0171 4.5953 -0.5692
C 1.0857 2.3778 1.1097
F -4.6815 -2.9837 0.9368
H -1.4676 0.2062 0.8169
H 0.2007 2.3128 1.7259
C -1.7050 -1.6682 -0.2930
H -0.6446 -2.3690 1.4797
C 2.9850 1.2716 0.0754
O -2.9748 -1.8129 0.3362
S 1.2556 -0.3237 1.4424
H 3.5471 0.3639 -0.0926
C -0.4676 -2.2622 0.4113
O 2.3779 -1.2064 1.5673
F -2.7385 -3.6686 1.5496
F -3.3276 -3.8525 -0.5004
S -1.7870 -1.8948 -2.0892
C -3.4162 -3.0619 0.5707
C -1.1259 -0.1948 -2.4323
C 1.5231 3.5929 0.5967
H -0.0770 -0.2895 -2.7004
H 4.3167 2.5432 -1.0206
C 2.6799 3.6474 -0.1743
H 0.9656 4.4951 0.8021
H -2.1987 1.0185 -1.2148
N -1.2738 0.6085 -1.2427
H 0.8789 -0.9662 -0.7851
H -1.6707 0.2342 -3.2677

**O=S(=O)(c1ccccc1)[C@H]1C[C@@]2(OC(F)(F)F)SCN[C@H]12, C12H12F3NO3S2**

Rotational constants (GHz): 0.454, 0.167, 0.158

33
O=S(=O)(c1ccccc1)[C@H]1C[C@@]2(OC(F)(F)F)SCN[C@H]12
C -1.3365 0.2038 -1.9363
S -2.0477 0.3049 -0.3302
H -1.0066 -1.9109 -1.7937
S 1.1382 -1.6833 3.2022
H 1.2800 -3.2142 1.2967
H 0.0750 -2.0378 -4.0293
C 0.4674 -0.2570 2.3786
F 0.8887 2.7586 3.0198
H -1.0535 1.3785 2.7739
N 1.4626 -1.3053 0.4504
H -0.5151 2.1751 -4.5519
O 1.5022 0.7643 2.2546
H -0.0915 1.3995 0.4201
C -0.8806 -1.0263 -2.4009
C -1.2111 1.3639 -2.6947
H 2.8625 -2.4289 1.5617
C -0.2820 -1.0904 -3.6527
C -0.6132 1.2858 -3.9464
H -0.4838 -1.5677 1.0416
H 0.3157 0.0068 -5.3948
C -0.9133 0.4380 2.2567
O -2.8134 1.5124 -0.2368
C -0.1482 0.0627 -4.4204
C 1.7918 -2.2760 1.4877
H -1.5943 2.2975 -2.3084
C 1.6277 1.6623 3.2455
H -1.7240 -0.2547 2.4677
C -0.6252 0.4998 0.7126
F 2.8920 2.0482 3.3086
O -2.6378 -0.9639 -0.0104
H 2.1733 -0.5822 0.4343
C 0.2376 -0.7520 0.9607
F 1.2630 1.1884 4.4334